Calculated effects of one substituent (gas phase)

Length of the C-N bond

substituent: molecule | length of the C-N bond (Å)
- hydroxymethyl: CC(=O)ONCCO | 1.461
- acetamido: CC(=O)NCNOC(C)=O | 1.464
- methylthio: CSCNOC(C)=O | 1.453
- 4-methoxyphenyl: COc1ccc(CNOC(C)=O)cc1 | 1.470
- carbamoyl: CC(=O)ONCC(N)=O | 1.458
- trifluoromethyl: CC(=O)ONCC(F)(F)F | 1.448
- methoxy: COCNOC(C)=O | 1.447
- acetyl: CC(=O)CNOC(C)=O | 1.456
- acetoxy: CC(=O)OCNOC(C)=O | 1.432
- trimethylsilyl: CC(=O)ONC[Si](C)(C)C | 1.459
- dimethylamino: CC(=O)ONCN(C)C | 1.473
- trifluoromethoxy: CC(=O)ONCOC(F)(F)F | 1.423

Length of the C=O bond

substituent: molecule | length of the C=O bond (Å)
- trifluoromethyl: CC(=O)OCN(C)C(=O)CC(F)(F)F | 1.215
- benzyl: CC(=O)OCN(C)C(=O)CCc1ccccc1 | 1.220
- bromo: CC(=O)OCN(C)C(=O)CBr | 1.217
- isopropyl: CC(=O)OCN(C)C(=O)CC(C)C | 1.218
- carboxy: CC(=O)OCN(C)C(=O)CC(=O)O | 1.230
- phenyl: CC(=O)OCN(C)C(=O)Cc1ccccc1 | 1.218
- methylthio: CSCC(=O)N(C)COC(C)=O | 1.218
- hydroxy: CC(=O)OCN(C)C(=O)CO | 1.221
- methylsulfonyl: CC(=O)OCN(C)C(=O)CS(C)(=O)=O | 1.221
- hydroxymethyl: CC(=O)OCN(C)C(=O)CCO | 1.224
- carbamoyl: CC(=O)OCN(C)C(=O)CC(N)=O | 1.222
- fluoro: CC(=O)OCN(C)C(=O)CF | 1.217